**Computed proton affinities (gas phase, 298.15 K, ±1.8 kJ/mol)**

NC1CCC1

{"ion_formed": "[NH3+]C1CCC1", "atom": "N", "proton_affinity_kj_per_mol": 918.0}

NC1CCC1C(F)(F)F

{"ion_formed": "[NH3+]C1CCC1C(F)(F)F", "atom": "N", "proton_affinity_kj_per_mol": 892.7}

NC1CCC1OC(F)(F)F

{"ion_formed": "[NH3+]C1CCC1OC(F)(F)F", "atom": "N", "proton_affinity_kj_per_mol": 896.0}

NC1CCC1S

{"ion_formed": "[NH3+]C1CCC1S", "atom": "N", "proton_affinity_kj_per_mol": 918.1}

NCC1CCC1

{"ion_formed": "[NH3+]CC1CCC1", "atom": "N", "proton_affinity_kj_per_mol": 924.4}

NCC1CCC1C=O

{"ion_formed": "[NH3+]CC1CCC1C=O", "atom": "N", "proton_affinity_kj_per_mol": 960.3}